**Heats of reaction (calculated, gas phase, 298.15 K, ±3 kJ/mol)**

reaction: ΔH (kJ/mol); Gibbs energy of reaction (kJ/mol)
CC(=O)OC1CCC(C2CCC2)C1 + [H][H] (hydrogen) = CCC(C)C1CCC(OC(C)=O)C1: -144.0; -111.0
CC(=O)OC1CCC(C2CCC2)C1 + ClCl (chlorine) = CC(=O)OC1CCC(C2CCC2Cl)C1 + Cl (hydrogen chloride): -135.8; -129.8
CC(=O)OC1CCC(C2CCC2)C1 + [H][H] (hydrogen) = CCCCC1CCC(OC(C)=O)C1: -140.7; -110.9
CC(=O)OC1CCC(C2CCC2)C1 + C (methane) = CC (ethane) + O=COC1CCC(C2CCC2)C1: 41.2; 41.3
CC(=O)OC1CCC(C2CCC2)C1 + O (water) = CC(=O)O (acetic acid) + OC1CCC(C2CCC2)C1: 19.2; 14.1
CC(=O)OC1CCC(C2CCC2)C1 + ClCl (chlorine) = CC(=O)OC1(Cl)CCC(C2CCC2)C1 + Cl (hydrogen chloride): -125.1; -119.5
CC(=O)OC1CCC(C=O)C1 + ClCl (chlorine) = CC(=O)OC1CCC(C=O)C1Cl + Cl (hydrogen chloride): -116.1; -116.7
CC(=O)OC1CCC(C=O)C1 + ClCl (chlorine) = CC(=O)OC1(Cl)CCC(C=O)C1 + Cl (hydrogen chloride): -121.3; -119.0
CC(=O)OC1CCC(C=O)C1 + C#N (hydrogen cyanide) = CC(=O)OC1CCC(C(O)C#N)C1: -58.6; -10.7
CC(=O)OC1CCC(C=O)C1 + C (methane) = C=O (formaldehyde) + CC(=O)OC1CCC(C)C1: 47.7; 39.6
CC(=O)OC1CCC(C=O)C1 + OO (hydrogen peroxide) = CC(=O)OC1CCC(C(=O)O)C1 + O (water): -369.5; -362.7
CC(=O)OC1CCC(C=O)C1 + C (methane) = CC (ethane) + O=COC1CCC(C=O)C1: 44.2; 40.6
CC(=O)OC1CCC(C=O)C1 + NO (hydroxylamine) = CC(=O)OC1CCC(C=NO)C1 + O (water): -49.9; -48.1
CC(=O)OC1CCC(C=O)C1 + O (water) = CC(=O)O (acetic acid) + O=CC1CCC(O)C1: 17.3; 11.8